Relaxed molecules, calculated positions (Å). Atoms in the order of the SMILES, hydrogens last

# CC[C@@H]1C=C[C@H](SC)C=C1

24
CC[C@@H]1C=C[C@H](SC)C=C1
C 2.193 1.572 -1.291
C 0.708 1.339 -1.055
C 0.344 1.131 0.426
C 0.996 -0.089 1.006
C 0.323 -1.121 1.522
C -1.166 -1.194 1.557
S -1.771 -2.619 0.571
C -1.199 -2.138 -1.065
C -1.821 0.073 1.114
C -1.145 1.101 0.600
H 2.389 1.802 -2.337
H 2.554 2.411 -0.694
H 2.784 0.696 -1.030
H 0.142 2.198 -1.424
H 0.367 0.472 -1.624
H 0.732 2.007 0.962
H 2.079 -0.118 1.010
H 0.858 -1.975 1.918
H -1.507 -1.463 2.560
H -1.653 -1.199 -1.373
H -1.510 -2.929 -1.744
H -0.115 -2.052 -1.084
H -2.899 0.114 1.197
H -1.686 1.982 0.276

Angles: C1–C2–C3 114°, C2–C3–C4 112°, C2–C3–C10 110°, C4–C3–C10 112°, C3–C4–C5 124°, C4–C5–C6 123°, C5–C6–S7 111°, C5–C6–C9 113°, S7–C6–C9 111°, C6–S7–C8 100°, C6–C9–C10 123°, C3–C10–C9 124°

C6 [C@H]: H19, S7, C9 anticlockwise seen from C5

# CCC[C@](N)(C#N)CCl

20
CCC[C@](N)(C#N)CCl
C 1.197 1.883 -1.728
C 0.458 0.612 -1.331
C 0.286 0.520 0.179
C -0.482 -0.719 0.657
N 0.227 -1.925 0.263
C -1.860 -0.664 0.103
N -2.914 -0.620 -0.373
C -0.551 -0.667 2.179
Cl -1.420 -2.063 2.863
H 0.644 2.768 -1.413
H 1.330 1.939 -2.807
H 2.183 1.920 -1.265
H 1.018 -0.252 -1.691
H -0.522 0.587 -1.812
H 1.267 0.492 0.659
H -0.238 1.410 0.536
H -0.243 -2.738 0.640
H 0.232 -2.020 -0.744
H 0.460 -0.692 2.574
H -1.071 0.227 2.509

Angles: C1–C2–C3 111°, C2–C3–C4 114°, C3–C4–N5 110°, C3–C4–C6 109°, C3–C4–C8 108°, N5–C4–C6 112°, N5–C4–C8 109°, C6–C4–C8 109°, C4–C6–N7 178°, C4–C8–Cl9 112°

# N=C(Cc1ccccc1)C(F)F

21
N=C(Cc1ccccc1)C(F)F
N 0.738 2.136 -0.244
C 1.211 1.193 -0.950
C 0.839 -0.272 -0.925
C -0.223 -0.593 0.085
C 0.120 -0.914 1.398
C -0.865 -1.172 2.345
C -2.207 -1.108 1.989
C -2.560 -0.784 0.684
C -1.572 -0.526 -0.261
C 2.276 1.584 -1.941
F 3.421 0.897 -1.681
F 1.888 1.235 -3.197
H 0.028 1.778 0.397
H 0.514 -0.548 -1.930
H 1.748 -0.843 -0.730
H 1.165 -0.965 1.677
H -0.584 -1.427 3.357
H -2.974 -1.313 2.723
H -3.601 -0.734 0.399
H -1.848 -0.275 -1.277
H 2.484 2.651 -1.915

Angles: N1–C2–C3 128°, N1–C2–C10 116°, C3–C2–C10 116°, C2–C3–C4 113°, C3–C4–C5 121°, C3–C4–C9 120°, C5–C4–C9 119°, C4–C5–C6 121°, C5–C6–C7 120°, C6–C7–C8 120°, C7–C8–C9 120°, C4–C9–C8 121°, C2–C10–F11 110°, C2–C10–F12 110°, F11–C10–F12 107°

# C#C[C@H](O)CCC=C

18
C#C[C@H](O)CCC=C
C 2.089 -1.831 -0.663
C 1.717 -0.684 -0.673
C 1.239 0.708 -0.678
O 1.388 1.318 0.593
C -0.194 0.805 -1.212
C -1.206 -0.083 -0.488
C -1.412 0.275 0.952
C -1.161 -0.544 1.975
H 2.435 -2.835 -0.654
H 1.889 1.282 -1.339
H 0.837 0.832 1.214
H -0.489 1.853 -1.143
H -0.179 0.533 -2.269
H -0.895 -1.126 -0.561
H -2.162 0.005 -1.010
H -1.783 1.275 1.155
H -1.332 -0.239 2.997
H -0.782 -1.543 1.808

Angles: C1–C2–C3 179°, C2–C3–O4 112°, C2–C3–C5 111°, O4–C3–C5 113°, C3–C5–C6 115°, C5–C6–C7 114°, C6–C7–C8 124°

C3 [C@H]: H10, O4, C5 anticlockwise seen from C2

# CN(C)/N=C\C=C\S(C)(=O)=O

23
CN(C)/N=C\C=C\S(C)(=O)=O
C -1.987 -3.144 0.061
N -1.320 -1.860 0.228
C -2.108 -1.007 1.120
N -0.046 -2.118 0.778
C 0.788 -1.143 0.730
C 0.575 0.146 0.084
C 1.409 1.176 0.257
S 1.082 2.719 -0.513
C 2.364 2.859 -1.719
O -0.168 2.621 -1.207
O 1.293 3.739 0.471
H -2.149 -3.646 1.022
H -2.946 -2.974 -0.424
H -1.379 -3.782 -0.572
H -1.643 -0.034 1.240
H -3.089 -0.865 0.671
H -2.230 -1.470 2.105
H 1.754 -1.334 1.183
H -0.280 0.252 -0.572
H 2.269 1.156 0.913
H 2.243 2.072 -2.459
H 2.237 3.839 -2.175
H 3.329 2.798 -1.223

Angles: C1–N2–C3 110°, C1–N2–N4 107°, C3–N2–N4 111°, N2–N4–C5 116°, N4–C5–C6 126°, C5–C6–C7 122°, C6–C7–S8 120°, C7–S8–C9 104°, C7–S8–O10 108°, C7–S8–O11 107°, C9–S8–O10 108°, C9–S8–O11 108°, O10–S8–O11 121°

N4=C5 Z: N2 and C6 on the same side
C6=C7 E: C5 and S8 on opposite sides

# C=C(CO/C=C/CCl)C(F)(F)F

20
C=C(CO/C=C/CCl)C(F)(F)F
C 0.824 2.046 -1.887
C 0.716 1.828 -0.581
C 0.232 0.549 0.036
O -0.101 -0.352 -0.997
C -0.559 -1.560 -0.599
C -0.696 -2.013 0.651
C -1.210 -3.382 0.896
Cl -2.806 -3.340 1.732
C 1.084 2.885 0.414
F 2.056 2.456 1.236
F 1.513 4.009 -0.153
F 0.039 3.203 1.193
H 0.553 1.273 -2.588
H 1.179 2.992 -2.262
H -0.644 0.741 0.662
H 1.013 0.121 0.672
H -0.817 -2.169 -1.455
H -0.455 -1.408 1.513
H -0.561 -3.956 1.551
H -1.360 -3.927 -0.030

Angles: C1–C2–C3 125°, C1–C2–C9 121°, C3–C2–C9 114°, C2–C3–O4 109°, C3–O4–C5 116°, O4–C5–C6 128°, C5–C6–C7 120°, C6–C7–Cl8 111°, C2–C9–F10 111°, C2–C9–F11 113°, C2–C9–F12 111°, F10–C9–F11 107°, F10–C9–F12 106°, F11–C9–F12 107°

C5=C6 E: O4 and C7 on opposite sides

# C#C/N=C\C=C/[SiH3]

14
C#C/N=C\C=C/[SiH3]
C -2.137 -1.563 2.735
C -1.784 -0.574 2.136
N -1.470 0.600 1.563
C -0.635 0.639 0.582
C 0.035 -0.505 -0.013
C 0.923 -0.423 -1.023
Si 1.565 1.078 -1.924
H -2.442 -2.435 3.256
H -0.431 1.625 0.178
H -0.223 -1.469 0.412
H 1.337 -1.369 -1.361
H 3.037 1.073 -1.840
H 1.048 2.336 -1.359
H 1.175 0.986 -3.344

Angles: C1–C2–N3 174°, C2–N3–C4 120°, N3–C4–C5 126°, C4–C5–C6 124°, C5–C6–Si7 130°

N3=C4 Z: C2 and C5 on the same side
C5=C6 Z: C4 and Si7 on the same side

# C1=C(Oc2ccccc2)CCC1

24
C1=C(Oc2ccccc2)CCC1
C 1.175 -0.797 0.034
C -0.099 -1.195 0.070
O -1.247 -0.458 0.108
C -1.091 0.915 0.043
C -1.315 1.663 1.187
C -1.219 3.050 1.121
C -0.896 3.673 -0.078
C -0.673 2.907 -1.219
C -0.772 1.522 -1.165
C -0.263 -2.681 0.144
C 1.146 -3.175 -0.224
C 2.090 -1.992 0.082
H 1.513 0.229 0.032
H -1.565 1.156 2.108
H -1.397 3.641 2.009
H -0.822 4.750 -0.127
H -0.429 3.389 -2.155
H -0.606 0.910 -2.040
H -1.037 -3.042 -0.532
H -0.554 -2.969 1.158
H 1.179 -3.387 -1.292
H 1.426 -4.084 0.303
H 2.546 -2.092 1.071
H 2.906 -1.931 -0.639

Angles: C2–C1–C12 110°, C1–C2–O3 130°, C1–C2–C10 114°, O3–C2–C10 116°, C2–O3–C4 116°, O3–C4–C5 119°, O3–C4–C9 120°, C5–C4–C9 121°, C4–C5–C6 119°, C5–C6–C7 120°, C6–C7–C8 120°, C7–C8–C9 120°, C4–C9–C8 119°, C2–C10–C11 102°, C10–C11–C12 105°, C1–C12–C11 103°